# Bonds broken and formed (computed, gas phase, 298.15 K, bond dissociation enthalpies in kJ/mol, machine-learned potential, ±2 kJ/mol)

CC(=O)Oc1cccnc1C#N + Cl -> CC(=O)Oc1c(Cl)ccnc1C#N + [H][H]
Broken: C-H in CC(=O)Oc1cccnc1C#N 481.0, Cl-H in Cl 431.1
Formed: C-Cl in CC(=O)Oc1c(Cl)ccnc1C#N 405.4, H-H in [H][H] 435.4
ΔH = 912.1 - 840.8 = 71.3 kJ/mol